## Conformers (computed, gas phase, atoms numbered as in the SMILES, hydrogens last, from a machine-learned potential, ±0.1 kcal/mol)

### Cc1oc(C(N)=O)cc1C(C)(C)C

| conformer | shape | energy above the lowest (kcal/mol) |
| --- | --- | --- |
| 1 | O3-C4-C5-N6 0°; C4-C5-N6-H17 180°; C8-C9-C10-C11 117° | 0.00 |
| 2 | O3-C4-C5-N6 171°; C4-C5-N6-H17 -25°; C8-C9-C10-C11 5° | 3.19 |

### O=C(O)CC=S

| conformer | shape | energy above the lowest (kcal/mol) |
| --- | --- | --- |
| 1 | O1-C2-O3-H7 0°; O1-C2-C4-C5 9°; C2-C4-C5-S6 139° | 0.00 |
| 2 | O1-C2-O3-H7 0°; O1-C2-C4-C5 132°; C2-C4-C5-S6 -126° | 0.56 |
| 3 | O1-C2-O3-H7 -174°; O1-C2-C4-C5 159°; C2-C4-C5-S6 19° | 3.26 |
| 4 | O1-C2-O3-H7 -179°; O1-C2-C4-C5 15°; C2-C4-C5-S6 138° | 5.09 |

### OCCc1ncc(/C=C/[C@@H]2CCC[C@@H]2NO)[nH]1

| conformer | shape | energy above the lowest (kcal/mol) |
| --- | --- | --- |
| 1 | H18-O1-C2-C3 61°; O1-C2-C3-C4 -63°; C2-C3-C4-N5 17°; C6-C7-C8-C9 179°; C8-C9-C10-C11 -130°; hydrogen bond O1-H···N5 2.05 Å | 0.00 |
| 2 | H18-O1-C2-C3 58°; O1-C2-C3-C4 -64°; C2-C3-C4-N5 26°; C6-C7-C8-C9 -175°; C8-C9-C10-C11 -119°; hydrogen bond O1-H···N5 2.03 Å | 2.13 |
| 3 | H18-O1-C2-C3 -73°; O1-C2-C3-C4 -64°; C2-C3-C4-N5 -144°; C6-C7-C8-C9 179°; C8-C9-C10-C11 0°; hydrogen bond N17-H···O1 2.15 Å | 2.37 |
| 4 | H18-O1-C2-C3 75°; O1-C2-C3-C4 64°; C2-C3-C4-N5 139°; C6-C7-C8-C9 178°; C8-C9-C10-C11 6°; hydrogen bond N17-H···O1 2.17 Å | 2.43 |
| 5 | H18-O1-C2-C3 59°; O1-C2-C3-C4 -64°; C2-C3-C4-N5 23°; C6-C7-C8-C9 21°; C8-C9-C10-C11 -2°; hydrogen bond O1-H···N5 2.04 Å | 2.46 |

### OCCc1ncc(/C=C/[C@@H]2CCC[C@H]2NO)[nH]1

| conformer | shape | energy above the lowest (kcal/mol) |
| --- | --- | --- |
| 1 | H18-O1-C2-C3 -60°; O1-C2-C3-C4 64°; C2-C3-C4-N5 -20°; C6-C7-C8-C9 -180°; C8-C9-C10-C11 -1°; hydrogen bond O1-H···N5 2.04 Å | 0.00 |
| 2 | H18-O1-C2-C3 -57°; O1-C2-C3-C4 65°; C2-C3-C4-N5 -29°; C6-C7-C8-C9 176°; C8-C9-C10-C11 -13°; hydrogen bond O1-H···N5 2.02 Å | 0.82 |
| 3 | H18-O1-C2-C3 178°; O1-C2-C3-C4 -66°; C2-C3-C4-N5 -131°; C6-C7-C8-C9 1°; C8-C9-C10-C11 -143°; hydrogen bond N17-H···O1 2.22 Å | 1.64 |
| 4 | H18-O1-C2-C3 58°; O1-C2-C3-C4 -64°; C2-C3-C4-N5 26°; C6-C7-C8-C9 11°; C8-C9-C10-C11 -128°; hydrogen bond O1-H···N5 2.03 Å | 1.69 |
| 5 | H18-O1-C2-C3 72°; O1-C2-C3-C4 64°; C2-C3-C4-N5 143°; C6-C7-C8-C9 -180°; C8-C9-C10-C11 -123°; hydrogen bond N17-H···O1 2.16 Å | 2.47 |

### OCCc1ncc(/C=C\[C@@H]2CCC[C@H]2NO)[nH]1

| conformer | shape | energy above the lowest (kcal/mol) |
| --- | --- | --- |
| 1 | H18-O1-C2-C3 55°; O1-C2-C3-C4 -65°; C2-C3-C4-N5 33°; C6-C7-C8-C9 175°; C8-C9-C10-C11 -166°; hydrogen bond O1-H···N5 2.02 Å; hydrogen bond N17-H···O16 1.97 Å | 0.00 |
| 2 | H18-O1-C2-C3 58°; O1-C2-C3-C4 -64°; C2-C3-C4-N5 23°; C6-C7-C8-C9 161°; C8-C9-C10-C11 -149°; hydrogen bond O1-H···N5 2.02 Å | 0.18 |
| 3 | H18-O1-C2-C3 -168°; O1-C2-C3-C4 71°; C2-C3-C4-N5 125°; C6-C7-C8-C9 147°; C8-C9-C10-C11 -141°; hydrogen bond O16-H···O1 1.92 Å | 1.24 |
| 4 | H18-O1-C2-C3 59°; O1-C2-C3-C4 -63°; C2-C3-C4-N5 20°; C6-C7-C8-C9 -45°; C8-C9-C10-C11 -132°; hydrogen bond O1-H···N5 2.03 Å | 4.86 |
| 5 | H18-O1-C2-C3 -69°; O1-C2-C3-C4 -178°; C2-C3-C4-N5 -91°; C6-C7-C8-C9 156°; C8-C9-C10-C11 -142° | 5.01 |

### C#CCC(=O)/N=C/c1ccco1

| conformer | shape | energy above the lowest (kcal/mol) |
| --- | --- | --- |
| 1 | C2-C3-C4-O5 132°; C3-C4-N6-C7 142°; N6-C7-C8-C9 0° | 0.00 |
| 2 | C2-C3-C4-O5 -127°; C3-C4-N6-C7 -134°; N6-C7-C8-C9 -178° | 0.40 |
| 3 | C2-C3-C4-O5 0°; C3-C4-N6-C7 -180°; N6-C7-C8-C9 0° | 0.55 |
| 4 | C2-C3-C4-O5 0°; C3-C4-N6-C7 180°; N6-C7-C8-C9 180° | 0.89 |
| 5 | C2-C3-C4-O5 -108°; C3-C4-N6-C7 152°; N6-C7-C8-C9 0° | 0.94 |